Electron affinities of radicals (computed, gas phase, 298.15 K, ±2 kJ/mol)

| radical | anion | electron affinity (kJ/mol) |
| --- | --- | --- |
| C1CSC2C[N]CC2C1 | C1CSC2C[N-]CC2C1 | 81 |
| CC(=O)CNC(=O)[C](N)N(C)C | CC(=O)CNC(=O)[C-](N)N(C)C | 117 |
| CC(=O)[CH]NC(=O)C(N)N(C)C | CC(=O)[CH-]NC(=O)C(N)N(C)C | 178 |
| CC(=O)CNC(=O)C([NH])N(C)C | CC(=O)CNC(=O)C([NH-])N(C)C | 178 |
| [CH2]C(=O)c1ncc(C(=O)OC)cn1 | [CH2-]C(=O)c1ncc(C(=O)OC)cn1 | 215 |
| [CH2]C(=O)CNC(=O)C(N)N(C)C | [CH2-]C(=O)CNC(=O)C(N)N(C)C | 224 |
| [CH2]C(=O)Oc1cccc(NC(=O)CC(C)=O)c1 | [CH2-]C(=O)Oc1cccc(NC(=O)CC(C)=O)c1 | 225 |
| [CH2]C(=O)Nc1nc(N(C)c2cnsc2)cc2ncnnc12 | [CH2-]C(=O)Nc1nc(N(C)c2cnsc2)cc2ncnnc12 | 256 |
| [CH2]C(=O)CC(=O)Nc1cccc(OC(C)=O)c1 | [CH2-]C(=O)CC(=O)Nc1cccc(OC(C)=O)c1 | 276 |
| CC(=O)CC(=O)[N]c1cccc(OC(C)=O)c1 | CC(=O)CC(=O)[N-]c1cccc(OC(C)=O)c1 | 307 |
| CC(=O)[CH]C(=O)Nc1cccc(OC(C)=O)c1 | CC(=O)[CH-]C(=O)Nc1cccc(OC(C)=O)c1 | 312 |
| CC(=O)C[N]C(=O)C(N)N(C)C | CC(=O)C[N-]C(=O)C(N)N(C)C | 321 |
| CC(=O)[N]c1nc(N(C)c2cnsc2)cc2ncnnc12 | CC(=O)[N-]c1nc(N(C)c2cnsc2)cc2ncnnc12 | 346 |